Electron affinities of radicals (computed, isolated molecules, 298.15 K, from a machine-learned potential, ±2 kJ/mol):

radical: anion; electron affinity (kJ/mol)
- [NH]c1ccc(C2=NOCC2)cc1: [NH-]c1ccc(C2=NOCC2)cc1; 201.3
- [O]C(=O)CC1=NOCC1: O=C([O-])CC1=NOCC1; 373.3
- O=C(O)[CH]C1=NOCC1: O=C(O)[CH-]C1=NOCC1; 213.7
- [O]C1=NOCC1: [O-]C1=NOCC1; 210.6
- [S]C1=NOCC1: [S-]C1=NOCC1; 253.4